# Bond dissociation enthalpy by substituent, computed (gas phase, 298.15 K, from a machine-learned potential, ±0.6 kcal/mol)

| substituent | molecule | product | bond dissociation enthalpy (kcal/mol) |
| --- | --- | --- | --- |
| chloromethyl | CC(=O)OC(CCCl)C1CC1 | C[C]=O + [O]C(CCCl)C1CC1 | 100.2 |
| 2-hydroxyethyl | CC(=O)OC(CCCO)C1CC1 | C[C]=O + [O]C(CCCO)C1CC1 | 100.2 |
| H | CC(=O)OC(C)C1CC1 | C[C]=O + CC([O])C1CC1 | 100.8 |
| cyclobutyl | CC(=O)OC(CC1CCC1)C1CC1 | C[C]=O + [O]C(CC1CCC1)C1CC1 | 100.9 |
| cyano | CC(=O)OC(CC#N)C1CC1 | C[C]=O + N#CCC([O])C1CC1 | 101.3 |
| nitro | CC(=O)OC(C[N+](=O)[O-])C1CC1 | C[C]=O + [O]C(C[N+](=O)[O-])C1CC1 | 101.7 |
| trifluoromethyl | CC(=O)OC(CC(F)(F)F)C1CC1 | C[C]=O + [O]C(CC(F)(F)F)C1CC1 | 101.8 |

| substituent | molecule | product | bond dissociation enthalpy (kcal/mol) |
| --- | --- | --- | --- |
| propynyl | CC#CC(=O)Cc1ccc(C(F)(F)F)cc1 | CC#C[C]=O + [CH2]c1ccc(C(F)(F)F)cc1 | 70.3 |
| H | O=CCc1ccc(C(F)(F)F)cc1 | [CH]=O + [CH2]c1ccc(C(F)(F)F)cc1 | 70.4 |
| 2-thienyl | O=C(Cc1ccc(C(F)(F)F)cc1)c1cccs1 | O=[C]c1cccs1 + [CH2]c1ccc(C(F)(F)F)cc1 | 71.8 |
| chloro | O=C(Cl)Cc1ccc(C(F)(F)F)cc1 | O=[C]Cl + [CH2]c1ccc(C(F)(F)F)cc1 | 73.1 |
| carboxymethyl | O=C(O)CC(=O)Cc1ccc(C(F)(F)F)cc1 | O=[C]CC(=O)O + [CH2]c1ccc(C(F)(F)F)cc1 | 73.2 |
| hydroxymethyl | O=C(CO)Cc1ccc(C(F)(F)F)cc1 | O=[C]CO + [CH2]c1ccc(C(F)(F)F)cc1 | 73.6 |
| acetoxy | CC(=O)OC(=O)Cc1ccc(C(F)(F)F)cc1 | CC(=O)O[C]=O + [CH2]c1ccc(C(F)(F)F)cc1 | 77.5 |
| hydroxy | O=C(O)Cc1ccc(C(F)(F)F)cc1 | O=[C]O + [CH2]c1ccc(C(F)(F)F)cc1 | 79.2 |